## Geometry, calculated (isolated molecules, Å, at the energy minimum)

### C=C(C)/C(=C\CC#N)C1CC1, C10H13N

Rotational constants (GHz): 1.591, 0.731, 0.559

24
C=C(C)/C(=C\CC#N)C1CC1
C 0.1505 0.0610 -0.1888
C 0.4243 2.5349 -1.0192
H -2.6694 0.0404 -0.4546
C -0.9776 2.3792 -0.5041
H -2.8880 -1.5443 0.3013
H -1.1112 2.3965 0.5674
C -2.2516 -0.6627 0.2657
H -1.2296 -3.0973 -0.3479
C -0.5003 -2.2994 -0.3894
H 0.5668 3.0540 -1.9541
H 1.2040 2.6944 -0.2911
N 3.6032 -2.5518 0.4689
C -0.8443 -1.0391 -0.1030
H -2.2778 -0.1721 1.2400
H 2.0157 0.8587 0.3173
C 1.3124 0.0521 0.4781
H 2.1428 -0.5261 2.3656
H -0.5784 0.8781 -2.0558
H 0.5073 -2.5562 -0.6873
C 2.7865 -1.8683 0.9194
C -0.2393 1.1919 -1.0762
C 1.7422 -0.9978 1.4676
H 0.9016 -1.6249 1.7581
H -1.7896 2.7988 -1.0782

### C=C(C)/C(=C/CO)C1CC1, C9H14O

Rotational constants (GHz): 1.505, 1.056, 0.661

24
C=C(C)/C(=C/CO)C1CC1
C -2.3058 -0.2202 -0.6378
H -2.5388 0.1945 0.3312
H 2.9220 0.3920 0.8629
C 0.1943 1.1791 0.6254
C -0.8530 -0.3971 -0.9877
H -1.5033 2.2927 1.3158
H -0.6021 -0.2875 -2.0362
H 3.2084 -1.3261 1.1460
C -0.8082 2.2824 0.4753
C 2.4441 -0.5530 1.1234
H -1.5286 -2.0778 0.2835
C 1.3698 -0.9142 0.1362
H -1.3899 2.1716 -0.4388
H 0.4548 3.5879 -0.2151
H -1.9814 -2.2576 -1.4725
C -1.7099 -1.5946 -0.6649
H 2.3315 -2.6902 -0.4655
H 0.9852 1.4140 1.3274
C 0.2273 0.0075 -0.0375
H 0.7235 -2.3335 -1.3013
O -0.1667 3.5539 0.5147
H -2.9858 0.0609 -1.4279
H 2.0365 -0.4440 2.1291
C 1.4759 -2.0405 -0.5856